Heats of reaction, calculated (gas phase, 298.15 K, machine-learned potential, ±0.9 kcal/mol)

{"reaction": "O=S(=O)(CCl)c1ccc2nc(CO)[nH]c2c1 + hydrogen chloride, Cl → CS(=O)(=O)c1ccc2nc(CO)[nH]c2c1 + chlorine, ClCl", "heat_of_reaction_kcal_per_mol": 23.6}
{"reaction": "CS(=O)(=O)c1cc2[nH]c(F)nc2cc1[N+](=O)[O-] + water, O → CS(=O)(=O)c1ccc2nc(F)[nH]c2c1 + nitric acid, O[N+](=O)[O-]", "heat_of_reaction_kcal_per_mol": 22.4}
{"reaction": "Nc1nc2ccc(S(=O)(=O)CCl)cc2[nH]1 + hydrogen chloride, Cl → CS(=O)(=O)c1ccc2nc(N)[nH]c2c1 + chlorine, ClCl", "heat_of_reaction_kcal_per_mol": 23.7}
{"reaction": "CS(=O)(=O)c1cc2[nH]c(O)nc2cc1[N+](=O)[O-] + water, O → CS(=O)(=O)c1ccc2nc(O)[nH]c2c1 + nitric acid, O[N+](=O)[O-]", "heat_of_reaction_kcal_per_mol": 23.1}
{"reaction": "CS(=O)(=O)c1ccc2nc([N+](=O)[O-])[nH]c2c1[N+](=O)[O-] + water, O → CS(=O)(=O)c1ccc2nc([N+](=O)[O-])[nH]c2c1 + nitric acid, O[N+](=O)[O-]", "heat_of_reaction_kcal_per_mol": 21.3}
{"reaction": "CS(=O)(=O)c1nc2ccc(Br)c([N+](=O)[O-])c2[nH]1 + water, O → CS(=O)(=O)c1nc2ccc(Br)cc2[nH]1 + nitric acid, O[N+](=O)[O-]", "heat_of_reaction_kcal_per_mol": 23.4}